Conformers of C1CC[C@@]23CCCC[C@H]2OCNC[C@H]3C1 (calculated, isolated molecules, atoms numbered as in the SMILES, hydrogens last, machine-learned potential, ±0.4 kJ/mol)

conformer: shape | energy above the lowest (kJ/mol)
1: C5 on C4 axial; C9 on C4 equatorial; C13 on C14 axial; C3 on C4 axial; C14 on C4 equatorial; O10 on C9 equatorial | 0.0
2: C5 on C4 axial; C9 on C4 equatorial; C13 on C14 axial; C3 on C4 axial; C14 on C4 equatorial; O10 on C9 equatorial | 11.0
3: differs in other angles | 27.4